Calculated conformers (isolated molecules, atoms numbered as in the SMILES, hydrogens last, machine-learned potential, ±0.1 kcal/mol)

**COc1ccc(C[C@@H](O)[C@@H](O)B(O)O)cc1**

conformer: shape | energy above the lowest (kcal/mol)
- 1: C1-O2-C3-C4 0°; C5-C6-C7-C8 104°; C6-C7-C8-O9 177°; C7-C8-O9-H25 -47°; C7-C8-C10-O11 -56°; hydrogen bond O14-H···O11 2.15 Å | 0.00
- 2: C1-O2-C3-C4 179°; C5-C6-C7-C8 98°; C6-C7-C8-O9 173°; C7-C8-O9-H25 175°; C7-C8-C10-O11 176°; hydrogen bond O14-H···O11 2.10 Å | 0.82
- 3: C1-O2-C3-C4 -179°; C5-C6-C7-C8 102°; C6-C7-C8-O9 174°; C7-C8-O9-H25 83°; C7-C8-C10-O11 -61°; hydrogen bond O14-H···O11 2.28 Å | 3.71
- 4: C1-O2-C3-C4 0°; C5-C6-C7-C8 79°; C6-C7-C8-O9 58°; C7-C8-O9-H25 -56°; C7-C8-C10-O11 156°; hydrogen bond O11-H···O13 2.20 Å | 6.66
- 5: C1-O2-C3-C4 -178°; C5-C6-C7-C8 87°; C6-C7-C8-O9 64°; C7-C8-O9-H25 171°; C7-C8-C10-O11 -61°; hydrogen bond O11-H···O14 2.14 Å | 10.22

**COc1ccc(C[C@@H](O)[C@H](O)B(O)O)cc1**

- 1: C1-O2-C3-C4 0°; C5-C6-C7-C8 81°; C6-C7-C8-O9 59°; C7-C8-O9-H25 -57°; C7-C8-C10-O11 -173°; hydrogen bond O11-H···O9 2.11 Å; hydrogen bond O13-H···O11 2.06 Å | 0.00
- 2: C1-O2-C3-C4 -179°; C5-C6-C7-C8 -94°; C6-C7-C8-O9 60°; C7-C8-O9-H25 -51°; C7-C8-C10-O11 64°; hydrogen bond O13-H···O11 2.17 Å; hydrogen bond O14-H···O9 2.02 Å | 1.68
- 3: C1-O2-C3-C4 -1°; C5-C6-C7-C8 52°; C6-C7-C8-O9 -77°; C7-C8-O9-H25 170°; C7-C8-C10-O11 -175°; hydrogen bond O9-H···O11 2.15 Å; hydrogen bond O11-H···O14 2.18 Å | 2.65
- 4: C1-O2-C3-C4 -179°; C5-C6-C7-C8 98°; C6-C7-C8-O9 175°; C7-C8-O9-H25 68°; C7-C8-C10-O11 -60°; hydrogen bond O13-H···O9 1.92 Å | 5.74

**NS(=O)(=O)C(=O)NNc1ccn[nH]1**

- 1: H14-N1-S2-O3 48°; N1-S2-C5-O6 -2°; S2-C5-N7-N8 6°; C5-N7-N8-C9 111°; N7-N8-C9-C10 93°; hydrogen bond N13-H···O4 2.06 Å | 0.00
- 2: H14-N1-S2-O3 -6°; N1-S2-C5-O6 -62°; S2-C5-N7-N8 177°; C5-N7-N8-C9 80°; N7-N8-C9-C10 -73° | 1.54
- 3: H14-N1-S2-O3 43°; N1-S2-C5-O6 -33°; S2-C5-N7-N8 -179°; C5-N7-N8-C9 -86°; N7-N8-C9-C10 166° | 1.76
- 4: H14-N1-S2-O3 -128°; N1-S2-C5-O6 49°; S2-C5-N7-N8 177°; C5-N7-N8-C9 86°; N7-N8-C9-C10 -162° | 2.96
- 5: H14-N1-S2-O3 178°; N1-S2-C5-O6 -8°; S2-C5-N7-N8 1°; C5-N7-N8-C9 89°; N7-N8-C9-C10 13°; hydrogen bond N8-H···O3 2.18 Å | 4.43

**CS/C=C/C=C/C=C\[C@@H]1CO1**

- 1: C1-S2-C3-C4 158°; C3-C4-C5-C6 -178°; C5-C6-C7-C8 -179°; C7-C8-C9-C10 -149° | 0.00
- 2: C1-S2-C3-C4 179°; C3-C4-C5-C6 -179°; C5-C6-C7-C8 180°; C7-C8-C9-C10 -148° | 0.11
- 3: C1-S2-C3-C4 -162°; C3-C4-C5-C6 179°; C5-C6-C7-C8 -178°; C7-C8-C9-C10 55° | 1.20
- 4: C1-S2-C3-C4 156°; C3-C4-C5-C6 -179°; C5-C6-C7-C8 -179°; C7-C8-C9-C10 -72° | 1.63
- 5: C1-S2-C3-C4 155°; C3-C4-C5-C6 179°; C5-C6-C7-C8 -38°; C7-C8-C9-C10 -178° | 2.98

**CS\C=C/C=C/C=C\[C@@H]1CO1**

- 1: C1-S2-C3-C4 -174°; C3-C4-C5-C6 179°; C5-C6-C7-C8 177°; C7-C8-C9-C10 -149° | 0.00
- 2: C1-S2-C3-C4 163°; C3-C4-C5-C6 176°; C5-C6-C7-C8 179°; C7-C8-C9-C10 80° | 1.07
- 3: C1-S2-C3-C4 -178°; C3-C4-C5-C6 -180°; C5-C6-C7-C8 -179°; C7-C8-C9-C10 69° | 1.10
- 4: C1-S2-C3-C4 165°; C3-C4-C5-C6 176°; C5-C6-C7-C8 178°; C7-C8-C9-C10 83° | 1.10

**O=S(=O)(O)OCCCCc1ccccc1**

- 1: O1-S2-O4-H16 -34°; O1-S2-O5-C6 -178°; S2-O5-C6-C7 -100°; O5-C6-C7-C8 -60°; C6-C7-C8-C9 144° | 0.00
- 2: O1-S2-O4-H16 151°; O1-S2-O5-C6 174°; S2-O5-C6-C7 89°; O5-C6-C7-C8 -176°; C6-C7-C8-C9 91° | 2.01
- 3: O1-S2-O4-H16 -26°; O1-S2-O5-C6 -174°; S2-O5-C6-C7 -168°; O5-C6-C7-C8 59°; C6-C7-C8-C9 56° | 2.95
- 4: O1-S2-O4-H16 -29°; O1-S2-O5-C6 -174°; S2-O5-C6-C7 -170°; O5-C6-C7-C8 65°; C6-C7-C8-C9 179° | 3.27
- 5: O1-S2-O4-H16 29°; O1-S2-O5-C6 173°; S2-O5-C6-C7 -96°; O5-C6-C7-C8 -179°; C6-C7-C8-C9 179° | 3.63